One bond to hydrogen stretched or pressed: computed positions (Å) and forces (eV/Å, ±0.009); atoms in the order of the SMILES, hydrogens last

molecule                                bond    relaxed length (Å)  length (Å)  force on H, away from its neighbour (eV/Å)  energy above the relaxed shape (eV)
O=C1OC[C@H]([C@@H]2CO2)[C@H]1Oc1ccccc1  C6–H20  1.083               0.996       3.911                                       0.159
CC/N=C(\CCCO)OC                         C5–H17  1.089               1.416       -4.499                                      0.996
CC(C)CO/C=C\Br                          C4–H16  1.090               1.307       -3.926                                      0.525
C[S@](=O)C(=C=O)CC=O                    C1–H10  1.088               1.305       -4.043                                      0.539
FCC[C@H](Cl)c1ccncc1                    C2–H12  1.088               1.197       -2.628                                      0.158
N#Cc1ccc([C@H]2C[C@H]2c2cccs2)cc1       C8–H20  1.078               0.949       6.737                                       0.385

# O=C1OC[C@H]([C@@H]2CO2)[C@H]1Oc1ccccc1

atom x y z Fx Fy Fz
O1 1.965 1.695 -1.496 -0.008 -0.018 0.014
C2 1.998 0.671 -0.884 0.025 0.020 -0.014
O3 3.112 -0.089 -0.773 -0.019 -0.005 0.000
C4 2.856 -1.243 0.048 -0.015 0.014 0.014
C5 1.609 -0.902 0.857 0.075 -0.019 -0.047
C6 0.791 -2.074 1.315 3.059 -0.817 -2.071
C7 1.341 -3.421 1.447 0.008 -0.014 -0.046
O8 0.524 -3.068 0.325 0.006 -0.076 -0.025
C9 0.862 -0.004 -0.115 0.015 -0.013 0.006
O10 0.034 0.887 0.580 -0.022 0.007 0.008
C11 -1.089 1.363 -0.055 0.016 0.002 0.010
C12 -1.233 1.420 -1.435 -0.031 0.006 0.029
C13 -2.420 1.919 -1.968 0.008 -0.004 -0.041
C14 -3.440 2.368 -1.143 0.000 -0.005 0.012
C15 -3.272 2.321 0.239 -0.006 0.008 0.022
C16 -2.101 1.816 0.786 -0.017 0.006 -0.029
H17 2.684 -2.102 -0.600 -0.002 0.002 0.001
H18 3.739 -1.408 0.658 0.003 0.004 -0.001
H19 1.882 -0.292 1.721 0.004 0.001 0.001
H20 -0.002 -1.836 1.868 -3.126 0.909 2.167
H21 2.383 -3.601 1.210 -0.008 0.002 0.003
H22 0.887 -4.117 2.139 0.003 0.005 -0.005
H23 0.284 -0.612 -0.820 -0.003 -0.005 -0.010
H24 -0.426 1.129 -2.089 0.020 -0.008 -0.018
H25 -2.531 1.965 -3.043 0.000 0.004 0.021
H26 -4.354 2.757 -1.568 0.001 0.000 -0.001
H27 -4.057 2.672 0.894 0.013 -0.008 -0.015
H28 -1.955 1.765 1.855 0.002 -0.001 0.013

# CC/N=C(\CCCO)OC

atom x y z Fx Fy Fz
C1 0.035 0.282 3.232 0.011 0.014 0.029
C2 0.263 -0.675 2.074 -0.011 -0.050 0.024
N3 0.945 0.005 0.985 -0.056 -0.011 -0.006
C4 0.265 0.448 0.016 -0.058 0.344 -0.276
C5 -1.211 0.351 -0.256 -1.010 2.846 -1.899
C6 -1.579 -0.901 -1.060 -0.095 0.317 -0.169
C7 -0.760 -1.065 -2.333 0.007 0.048 -0.042
O8 -0.809 0.078 -3.165 0.026 -0.056 -0.030
O9 0.884 1.107 -1.003 0.062 -0.035 0.034
C10 2.304 1.205 -0.902 -0.002 -0.018 -0.011
H11 -0.416 -0.233 4.079 0.015 -0.002 -0.010
H12 0.981 0.718 3.552 -0.020 -0.009 -0.008
H13 -0.626 1.095 2.933 -0.004 0.008 -0.002
H14 0.909 -1.491 2.399 -0.007 0.007 -0.004
H15 -0.685 -1.124 1.765 -0.004 0.003 0.010
H16 -1.760 0.361 0.683 -0.091 0.231 -0.121
H17 -1.592 1.504 -0.984 1.206 -3.639 2.356
H18 -1.439 -1.793 -0.445 0.029 0.029 0.067
H19 -2.637 -0.842 -1.319 0.017 -0.012 0.020
H20 -1.159 -1.893 -2.917 0.003 0.000 0.006
H21 0.276 -1.309 -2.081 0.010 -0.004 0.010
H22 -0.237 0.735 -2.757 -0.036 -0.013 0.010
H23 2.620 1.740 -1.791 0.003 -0.006 0.002
H24 2.752 0.214 -0.866 0.006 0.002 -0.002
H25 2.585 1.748 -0.004 -0.002 0.005 0.012

# CC(C)CO/C=C\Br

atom x y z Fx Fy Fz
C1 -1.488 -1.027 1.553 0.016 -0.004 0.017
C2 -0.372 -0.565 0.624 -0.228 -0.145 -0.168
C3 0.254 -1.735 -0.120 0.018 -0.015 0.001
C4 -0.928 0.461 -0.348 -2.222 -1.370 -2.024
O5 0.061 0.947 -1.253 -0.194 -0.161 -0.016
C6 0.937 1.812 -0.707 -0.025 0.053 0.074
C7 2.132 2.073 -1.231 0.001 -0.027 -0.039
Br8 2.767 1.199 -2.765 -0.004 0.009 0.014
H9 -2.284 -1.510 0.984 0.011 0.007 -0.010
H10 -1.114 -1.748 2.278 0.010 0.008 -0.002
H11 -1.925 -0.193 2.103 -0.004 0.005 -0.001
H12 0.402 -0.074 1.223 0.001 0.052 -0.026
H13 -0.501 -2.251 -0.716 -0.004 0.021 0.005
H14 0.678 -2.454 0.579 0.013 -0.002 0.018
H15 1.042 -1.399 -0.792 0.003 0.001 -0.006
H16 -1.845 -0.083 -1.104 2.734 1.638 2.293
H17 -1.375 1.304 0.189 -0.129 -0.069 -0.125
H18 0.616 2.337 0.188 0.003 -0.004 -0.012
H19 2.789 2.812 -0.809 0.003 0.002 0.007

# C[S@](=O)C(=C=O)CC=O

atom x y z Fx Fy Fz
C1 -1.308 0.034 -1.503 -2.734 -1.007 -1.988
S2 -0.680 -1.484 -0.778 -0.163 -0.077 -0.108
O3 -1.696 -1.882 0.222 0.037 0.007 0.016
C4 0.676 -0.779 0.132 -0.037 0.042 0.000
C5 1.860 -1.249 -0.198 -0.007 0.017 -0.004
O6 2.890 -1.679 -0.508 0.016 -0.008 -0.004
C7 0.413 0.162 1.267 0.002 0.015 0.022
C8 0.538 1.628 0.925 0.001 -0.014 -0.024
O9 0.852 2.056 -0.157 -0.008 -0.006 0.012
H10 -2.329 -0.312 -2.239 3.157 1.078 2.285
H11 -0.530 0.503 -2.099 -0.100 -0.028 -0.141
H12 -1.636 0.694 -0.704 -0.172 -0.022 -0.073
H13 1.066 -0.035 2.121 0.004 -0.003 0.003
H14 -0.603 -0.027 1.634 0.003 -0.001 -0.006
H15 0.316 2.313 1.761 0.000 0.008 0.011

# FCC[C@H](Cl)c1ccncc1

atom x y z Fx Fy Fz
F1 2.791 -1.229 -1.889 -0.048 0.140 -0.058
C2 2.014 -0.178 -2.367 1.543 1.611 -0.721
C3 1.136 0.334 -1.253 0.086 0.087 -0.006
C4 0.200 -0.725 -0.688 -0.007 -0.020 -0.016
Cl5 -0.946 -1.269 -1.965 0.004 0.005 -0.003
C6 -0.561 -0.222 0.505 0.006 -0.005 -0.018
C7 -0.276 -0.708 1.774 0.011 -0.020 0.025
C8 -0.962 -0.186 2.867 -0.027 0.013 -0.002
N9 -1.890 0.766 2.772 0.022 -0.013 0.004
C10 -2.157 1.226 1.545 0.002 -0.011 0.000
C11 -1.530 0.771 0.395 -0.015 0.019 -0.029
H12 2.758 0.676 -2.753 -1.655 -1.864 0.834
H13 1.425 -0.559 -3.200 0.084 0.061 -0.027
H14 1.767 0.691 -0.436 -0.019 -0.006 -0.003
H15 0.553 1.183 -1.616 0.010 -0.011 -0.003
H16 0.769 -1.611 -0.419 -0.005 -0.006 0.007
H17 0.463 -1.486 1.918 -0.003 0.011 -0.005
H18 -0.761 -0.557 3.863 0.011 0.000 0.002
H19 -2.916 1.994 1.482 -0.008 0.011 0.002
H20 -1.810 1.169 -0.571 0.006 -0.005 0.018

# N#Cc1ccc([C@H]2C[C@H]2c2cccs2)cc1

atom x y z Fx Fy Fz
N1 2.729 -4.152 2.092 0.011 -0.014 0.011
C2 2.244 -3.367 1.393 -0.012 0.015 -0.020
C3 1.640 -2.394 0.528 0.005 -0.016 0.015
C4 2.295 -1.187 0.272 0.017 0.016 0.001
C5 1.700 -0.249 -0.555 -0.022 0.006 -0.013
C6 0.451 -0.491 -1.136 0.032 0.035 0.004
C7 -0.161 0.552 -2.002 0.025 -0.004 0.052
C8 -1.646 0.731 -2.071 2.608 -1.733 5.771
C9 -0.825 1.764 -1.355 0.024 -0.046 0.082
C10 -0.872 1.868 0.116 0.002 0.004 0.013
C11 -1.690 1.237 1.013 0.014 0.010 -0.022
C12 -1.373 1.538 2.366 0.013 0.007 0.026
C13 -0.317 2.395 2.478 -0.027 -0.022 -0.029
S14 0.297 2.831 0.940 -0.005 -0.005 -0.019
C15 -0.184 -1.703 -0.878 -0.047 -0.030 -0.008
C16 0.400 -2.653 -0.052 -0.007 -0.012 -0.005
H17 3.254 -0.991 0.727 -0.003 -0.005 0.001
H18 2.198 0.693 -0.741 -0.001 -0.006 0.001
H19 0.395 0.774 -2.904 -0.007 -0.003 -0.012
H20 -2.034 0.973 -2.903 -2.719 1.741 -5.913
H21 -2.253 0.078 -1.461 0.067 0.010 0.053
H22 -0.672 2.698 -1.877 -0.005 0.018 -0.023
H23 -2.497 0.583 0.718 0.001 0.001 0.000
H24 -1.908 1.143 3.216 0.000 0.000 -0.006
H25 0.123 2.798 3.372 0.008 0.012 0.027
H26 -1.146 -1.910 -1.329 0.029 0.010 0.013
H27 -0.097 -3.593 0.146 0.000 0.012 -0.001